# Calculated conformers of C=C/C=C/[C@@H]1C[C@@H]1OC (isolated molecules, atoms numbered as in the SMILES, hydrogens last, machine-learned potential, ±0.1 kcal/mol)

conformer	shape	relative energy (kcal/mol)
1	C1-C2-C3-C4 180°; C3-C4-C5-C6 -144°; C6-C7-O8-C9 -154°	0.00
2	C1-C2-C3-C4 180°; C3-C4-C5-C6 -142°; C6-C7-O8-C9 82°	0.96
3	C1-C2-C3-C4 -179°; C3-C4-C5-C6 19°; C6-C7-O8-C9 -153°	1.34
4	C1-C2-C3-C4 -32°; C3-C4-C5-C6 -145°; C6-C7-O8-C9 -154°	3.06